Reaction enthalpies from bond strengths, computed (gas phase, 298.15 K, bond dissociation enthalpies in kJ/mol, from a machine-learned potential, ±2 kJ/mol):

CN(C)CC#N + chloromethane (CCl) → CCN(C)CC#N + hydrogen chloride (Cl): ΔH -35 kJ/mol
  broken: C-H in CN(C)CC#N 395, C-Cl in chloromethane (CCl) 350
  formed: C-C in CCN(C)CC#N 349, H-Cl in hydrogen chloride (Cl) 431

N#CCCc1cccc(C=O)c1 + hydrogen sulfide (S) → O=Cc1cccc(CS)c1 + acetonitrile (CC#N): ΔH 14 kJ/mol
  broken: C-C in N#CCCc1cccc(C=O)c1 298, S-H in hydrogen sulfide (S) 380
  formed: C-S in O=Cc1cccc(CS)c1 261, C-H in acetonitrile (CC#N) 403

NC(=O)CSSCF + hydrogen peroxide (OO) → OCSSCF + NC(=O)O: ΔH -290 kJ/mol
  broken: C-C in NC(=O)CSSCF 342, O-O in hydrogen peroxide (OO) 210
  formed: C-O in OCSSCF 385, C-O in NC(=O)O 457